Computed enthalpies of homolysis (isolated molecules, 298.15 K, ±2 kJ/mol):

O=CCOC(=O)NCO

| bond | radicals formed | enthalpy of homolysis (kJ/mol) |
| --- | --- | --- |
| C-C | [CH]=O (formyl radical) + [CH2]OC(=O)NCO | 338.8 |
| C-O | [CH2]C=O + [O]C(=O)NCO | 340.3 |
| C-O | [O]CC=O + O=[C]NCO | 421.5 |
| C-N | O=[C]OCC=O + [NH]CO | 438.1 |
| C-N | [NH]C(=O)OCC=O + [CH2]O | 413.2 |
| C-O | [CH2]NC(=O)OCC=O + [OH] (hydroxyl radical) | 391.2 |
| C-H | O=[C]COC(=O)NCO + [H] (hydrogen atom) | 374.5 |
| C-H | O=C[CH]OC(=O)NCO + [H] (hydrogen atom) | 369.2 |
| N-H | O=CCOC(=O)[N]CO + [H] (hydrogen atom) | 457.4 |
| C-H | O=CCOC(=O)N[CH]O + [H] (hydrogen atom) | 406.2 |
| O-H | [O]CNC(=O)OCC=O + [H] (hydrogen atom) | 449.7 |

O=CCOC(=O)NCS

| bond | radicals formed | enthalpy of homolysis (kJ/mol) |
| --- | --- | --- |
| C-C | [CH]=O (formyl radical) + [CH2]OC(=O)NCS | 339.1 |
| C-O | [CH2]C=O + [O]C(=O)NCS | 340.3 |
| C-O | [O]CC=O + O=[C]NCS | 420.7 |
| C-N | O=[C]OCC=O + [NH]CS | 433.2 |
| C-N | [NH]C(=O)OCC=O + [CH2]S | 381.3 |
| C-S | [CH2]NC(=O)OCC=O + [SH] (sulfanyl radical) | 291.3 |
| C-H | O=[C]COC(=O)NCS + [H] (hydrogen atom) | 374.8 |
| C-H | O=C[CH]OC(=O)NCS + [H] (hydrogen atom) | 368.9 |
| N-H | O=CCOC(=O)[N]CS + [H] (hydrogen atom) | 450.3 |
| C-H | O=CCOC(=O)N[CH]S + [H] (hydrogen atom) | 387.6 |
| S-H | O=CCOC(=O)NC[S] + [H] (hydrogen atom) | 370.3 |

C#CCCOC(=O)O

| bond | radicals formed | enthalpy of homolysis (kJ/mol) |
| --- | --- | --- |
| C-C | [C]#C + [CH2]COC(=O)O | 525.5 |
| C-C | C#C[CH2] + [CH2]OC(=O)O | 330.7 |
| C-O | C#CC[CH2] + [O]C(=O)O | 379.1 |
| C-O | C#CCC[O] + O=[C]O | 424.2 |
| C-O | C#CCCO[C]=O + [OH] (hydroxyl radical) | 468.6 |
| C-H | [C]#CCCOC(=O)O + [H] (hydrogen atom) | 558.6 |
| C-H | C#C[CH]COC(=O)O + [H] (hydrogen atom) | 379.5 |
| C-H | C#CC[CH]OC(=O)O + [H] (hydrogen atom) | 417.7 |
| O-H | C#CCCOC([O])=O + [H] (hydrogen atom) | 462.3 |